Computed geometry and vibrations (isolated molecules, Å, at the energy minimum)

CCO[C@H]1CC[C@@H]2CCC[C@H]2[C@](Cl)(O[C@@H](C)N(C)C)C1, C16H30ClNO2:

50
CCO[C@H]1CC[C@@H]2CCC[C@H]2[C@](Cl)(O[C@@H](C)N(C)C)C1 C16H30ClNO2
C -0.8732 0.1052 3.8184
C -0.9577 1.5899 3.5145
O 0.1882 2.1118 2.8669
C 0.3230 1.7343 1.5015
C 0.7021 3.0017 0.7470
C 0.7799 2.8928 -0.7742
C 1.5729 1.7077 -1.3233
C 1.7754 1.8061 -2.8536
C 0.8976 0.7096 -3.4543
C 0.9871 -0.4027 -2.4160
C 0.8232 0.3663 -1.1024
C 1.1699 -0.3222 0.2216
Cl 2.7438 -1.2594 0.0342
O 0.1932 -1.1939 0.7014
C -0.2669 -2.2698 -0.1049
C -0.4613 -3.4329 0.8534
N -1.4473 -1.8513 -0.8426
C -1.8240 -2.8163 -1.8578
C -2.5793 -1.5195 0.0055
C 1.4007 0.6494 1.3719
H -0.8036 -0.4890 2.9084
H 0.0007 -0.1049 4.4338
H -1.7629 -0.2072 4.3665
H -1.8469 1.8019 2.9087
H -1.0449 2.1571 4.4400
H -0.6390 1.3483 1.1428
H 1.6695 3.3225 1.1427
H -0.0166 3.7775 1.0148
H -0.2310 2.8440 -1.1927
H 1.2216 3.8185 -1.1497
H 2.5494 1.6702 -0.8360
H 2.8190 1.6098 -3.1023
H 1.5326 2.8000 -3.2294
H 1.2216 0.3982 -4.4463
H -0.1375 1.0507 -3.5346
H 1.9699 -0.8738 -2.4586
H 0.2226 -1.1629 -2.5472
H -0.2435 0.5930 -1.0061
H 0.4958 -2.5289 -0.8418
H -0.9007 -4.2891 0.3428
H 0.5035 -3.7259 1.2610
H -1.1086 -3.1414 1.6786
H -2.5927 -2.3814 -2.4956
H -0.9616 -3.0605 -2.4780
H -2.2226 -3.7521 -1.4411
H -3.0400 -2.3990 0.4757
H -2.2618 -0.8323 0.7869
H -3.3385 -1.0269 -0.6009
H 1.4235 0.0553 2.2820
H 2.3754 1.1213 1.2683

Harmonic vibrations (cm^-1): 34, 43, 50, 67, 90, 98, 108, 109, 142, 172, 188, 199, 227, 231, 243, 249, 266, 269, 280, 289, 294, 315, 321, 350, 379, 394, 399, 425, 445, 488, 506, 524, 537, 544, 593, 608, 663, 708, 791, 806, 809, 829, 854, 876, 886, 900, 933, 944, 951, 963, 985, 990, 1008, 1026, 1045, 1056, 1073, 1076, 1085, 1098, 1102, 1114, 1117, 1121, 1129, 1144, 1148, 1161, 1191, 1194, 1198, 1210, 1218, 1241, 1248, 1256, 1273, 1287, 1301, 1315, 1322, 1325, 1328, 1332, 1337, 1353, 1355, 1364, 1382, 1388, 1393, 1398, 1400, 1403, 1417, 1418, 1427, 1439, 1468, 1484, 1488, 1491, 1493, 1494, 1497, 1497, 1500, 1502, 1508, 1508, 1514, 1519, 1524, 1528, 2960, 2967, 2988, 2999, 3009, 3028, 3031, 3035, 3037, 3043, 3049, 3051, 3062, 3064, 3066, 3067, 3077, 3084, 3088, 3090, 3092, 3104, 3114, 3114, 3129, 3130, 3131, 3138, 3141, 3146
Zero-point energy: 282.5 kcal/mol
Entropy at 298.15 K (vibrations below 60 cm^-1 counted as 60): 628.1 J/(mol K)
Rotational constants (GHz): 0.324, 0.302, 0.216

C=C(C)/C=C(\O)CF, C6H9FO:

17
C=C(C)/C=C(\O)CF C6H9FO
C 1.0131 -1.5501 -0.8978
C 0.8532 -0.7883 0.1958
C 1.9290 -0.6790 1.2376
C -0.3680 -0.0161 0.4631
C -1.0165 0.7129 -0.4523
O -0.6738 0.8377 -1.7603
C -2.2233 1.5508 -0.1760
F -2.5967 1.4632 1.1467
H 1.9359 -2.0862 -1.0689
H 0.2109 -1.7032 -1.6079
H 2.7909 -1.2918 0.9836
H 1.5455 -1.0037 2.2060
H 2.2513 0.3561 1.3528
H -0.7285 0.0438 1.4798
H 0.1441 0.3446 -1.8997
H -2.0100 2.5940 -0.4093
H -3.0571 1.2153 -0.7931

Harmonic vibrations (cm^-1): 66, 108, 143, 156, 189, 245, 365, 411, 454, 505, 520, 602, 626, 738, 827, 891, 914, 926, 1018, 1031, 1050, 1071, 1100, 1168, 1260, 1266, 1367, 1375, 1415, 1441, 1462, 1487, 1502, 1510, 1673, 1734, 3036, 3057, 3100, 3107, 3132, 3140, 3203, 3231, 3738
Zero-point energy: 87.7 kcal/mol
Entropy at 298.15 K (vibrations below 60 cm^-1 counted as 60): 386.2 J/(mol K)
Rotational constants (GHz): 3.464, 1.200, 0.957

C[Si](C)(C)c1nscc1C#N, C7H10N2SSi:

21
C[Si](C)(C)c1nscc1C#N C7H10N2SSi
C -0.3602 1.6327 1.3068
Si 0.6803 0.3837 0.3965
C 2.0164 -0.3202 1.4773
C 1.3725 1.1208 -1.1682
C -0.4532 -1.0547 -0.0953
N -0.1948 -2.2736 0.3581
S -1.3152 -3.3503 -0.1952
C -2.2080 -2.2212 -1.0769
C -1.6162 -0.9889 -0.9323
C -2.0974 0.2097 -1.5374
N -2.4635 1.2002 -2.0140
H -1.1539 2.0257 0.6704
H -0.8188 1.1923 2.1926
H 0.2550 2.4737 1.6307
H 2.5906 -1.0775 0.9442
H 1.5943 -0.7890 2.3658
H 2.7011 0.4669 1.7968
H 2.0434 1.9483 -0.9317
H 1.9387 0.3817 -1.7359
H 0.5786 1.5082 -1.8077
H -3.0897 -2.4684 -1.6446

Harmonic vibrations (cm^-1): 32, 91, 92, 142, 143, 148, 167, 173, 188, 195, 204, 274, 286, 373, 445, 501, 536, 564, 638, 683, 686, 709, 714, 720, 777, 781, 803, 817, 871, 872, 876, 882, 1073, 1158, 1293, 1293, 1300, 1328, 1379, 1455, 1458, 1460, 1468, 1470, 1478, 1509, 2280, 3029, 3029, 3035, 3112, 3112, 3118, 3119, 3120, 3127, 3250
Zero-point energy: 97.0 kcal/mol
Entropy at 298.15 K (vibrations below 60 cm^-1 counted as 60): 478.5 J/(mol K)
Rotational constants (GHz): 1.091, 0.717, 0.501